**Conformers of CN(Cc1ccc(C#N)cc1)C(=O)CC(=O)O, computed (gas phase, atoms numbered as in the SMILES, hydrogens last, from a machine-learned potential, ±0.1 kcal/mol)**

{"conformer": "1", "shape": "C1-N2-C3-C4 -78°; N2-C3-C4-C5 -65°; C1-N2-C12-O13 175°; N2-C12-C14-C15 -168°; C12-C14-C15-O16 171°; hydrogen bond O17-H···O13 1.65 Å", "delta_e_kcal_per_mol": 0.00}
{"conformer": "2", "shape": "C1-N2-C3-C4 -77°; N2-C3-C4-C5 -71°; C1-N2-C12-O13 174°; N2-C12-C14-C15 -173°; C12-C14-C15-O16 175°; hydrogen bond O17-H···O13 1.65 Å", "delta_e_kcal_per_mol": 0.03}
{"conformer": "3", "shape": "C1-N2-C3-C4 -76°; N2-C3-C4-C5 -75°; C1-N2-C12-O13 172°; N2-C12-C14-C15 -172°; C12-C14-C15-O16 174°; hydrogen bond O17-H···O13 1.65 Å", "delta_e_kcal_per_mol": 0.08}
{"conformer": "4", "shape": "C1-N2-C3-C4 73°; N2-C3-C4-C5 71°; C1-N2-C12-O13 -171°; N2-C12-C14-C15 177°; C12-C14-C15-O16 -178°; hydrogen bond O17-H···O13 1.65 Å", "delta_e_kcal_per_mol": 0.10}
{"conformer": "5", "shape": "C1-N2-C3-C4 82°; N2-C3-C4-C5 -166°; C1-N2-C12-O13 3°; N2-C12-C14-C15 167°; C12-C14-C15-O16 -169°; hydrogen bond O17-H···O13 1.66 Å", "delta_e_kcal_per_mol": 0.76}